Molecules in contact (calculated, isolated molecules, best geometry found, against the relaxed molecules far apart, machine-learned potential, ±0.1 kcal/mol)

pair                                           binding energy (kcal/mol)
CBCl with chloroform, ClC(Cl)Cl                3.8
O=CCC[SiH3] with phenol, Oc1ccccc1             8.6
methyl formate, COC=O with chloromethane, CCl  3.7
CSSCCl with thiophene, c1ccsc1                 3.3